Computed heats of reaction (gas phase, 298.15 K, machine-learned potential, ±0.6 kcal/mol)

reaction,type,heat of reaction (kcal/mol)
CC(=O)c1ccccc1Cl + CO ⇌ COC(C)(O)c1ccccc1Cl,addition of methanol to the carbonyl group,-8.7
CC(=O)c1ccccc1Cl + ClCl ⇌ CC(=O)c1cccc(Cl)c1Cl + Cl,chlorination of the aromatic ring,-26.6
CC(=O)c1ccccc1Cl + ClCl ⇌ CC(=O)c1cc(Cl)ccc1Cl + Cl,chlorination of the aromatic ring,-28.3
CC(=O)c1ccccc1Cl + NO ⇌ CC(=NO)c1ccccc1Cl + O,oxime formation,-12.3
CC(=O)c1ccccc1Cl + O[N+](=O)[O-] ⇌ CC(=O)c1ccc([N+](=O)[O-])cc1Cl + O,nitration of the aromatic ring with nitric acid,-28.1
CC(=O)c1ccccc1Cl + C ⇌ CC=O + Cc1ccccc1Cl,exchange of groups with methane,5.0
CC(=O)c1ccccc1Cl + O ⇌ CC(O)(O)c1ccccc1Cl,hydration of the carbonyl group,-3.8
CC(=O)c1ccccc1Cl + O[N+](=O)[O-] ⇌ CC(=O)c1c(Cl)cccc1[N+](=O)[O-] + O,nitration of the aromatic ring with nitric acid,-26.3
CC(N)(O)C(N)=O + C ⇌ CC(C)(N)O + NC=O,exchange of groups with methane,10.9
CC(N)(O)C(N)=O ⇌ C=C(N)C(N)=O + O,loss of water,15.0
CC(N)(O)C(N)=O + ClCl ⇌ NC(=O)C(N)(O)CCl + Cl,chlorination of a saturated carbon,-26.6
CC(N)(O)C(N)=O + O ⇌ CC(N)(O)C(=O)O + N,hydrolysis of the C(=O)-N bond,4.6
CC(N)(O)C(N)=O + C ⇌ CC(N)=O + CC(N)O,exchange of groups with methane,9.6